# Proton affinities, calculated (isolated molecules, 298.15 K, ±0.03 eV)

## C=CC1CCCCC1CNc1cnoc1

ion formed: atom | proton affinity (eV)
- C=CC1CCCCC1C[NH2+]c1cnoc1: N | 9.458
- C=CC1CCCCC1CNc1c[nH+]oc1: N | 9.250

## C=CC(OC=CC(N)=O)c1ccco1

- C=CC(OC=CC(N)=[OH+])c1ccco1: O | 9.777

## C=C(C=Cc1cccs1)C(=O)O

- C=C(C=Cc1cccs1)C(O)=[OH+]: O | 8.580

## CCC(N)P(C[N+](=O)[O-])c1ccns1

- CCC(N)P(C[N+](=O)[O-])c1cc[nH+]s1: N | 9.677
- CCC([NH3+])P(C[N+](=O)[O-])c1ccns1: N | 9.530
- CCC(N)[PH+](C[N+](=O)[O-])c1ccns1: P | 9.196